Conformers (calculated, gas phase, atoms numbered as in the SMILES, hydrogens last, ±0.4 kJ/mol)

**O=C(O)[C@]12COCC[C@]13C[C@H](Cl)C[C@H]3CO2**

conformer: shape | ΔE (kJ/mol)
- 1: O1-C2-O3-H17 -178°; O1-C2-C4-C5 66°; C2 on C4 equatorial; O16 on C4 axial; C10 on C9 axial; C14 on C9 equatorial; hydrogen bond O3-H···O16 1.87 Å | 0.0
- 2: O1-C2-O3-H17 0°; O1-C2-C4-C5 51°; C2 on C4 equatorial; O16 on C4 axial; C10 on C9 axial; C14 on C9 equatorial | 8.1
- 3: O1-C2-O3-H17 -179°; O1-C2-C4-C5 66°; hydrogen bond O3-H···O16 1.88 Å | 20.0
- 4: O1-C2-O3-H17 -1°; O1-C2-C4-C5 -145° | 23.2
- 5: O1-C2-O3-H17 -1°; O1-C2-C4-C5 -130° | 28.9

**O=C(O)[C@]12COCC[C@@]13C[C@H](Cl)C[C@H]3CO2**

- 1: O1-C2-O3-H17 -1°; O1-C2-C4-C5 136°; C2 on C4 axial; O16 on C4 equatorial; C10 on C9 axial; C14 on C9 equatorial | 0.0
- 2: O1-C2-O3-H17 -176°; O1-C2-C4-C5 -155°; C2 on C4 axial; O16 on C4 equatorial; C10 on C9 axial; C14 on C9 equatorial; hydrogen bond O3-H···O6 1.71 Å | 0.9
- 3: O1-C2-O3-H17 -1°; O1-C2-C4-C5 138°; C2 on C4 axial; O16 on C4 equatorial; C10 on C9 axial; C14 on C9 equatorial | 1.9
- 4: O1-C2-O3-H17 172°; O1-C2-C4-C5 87°; C2 on C4 axial; O16 on C4 equatorial; C10 on C9 axial; C14 on C9 equatorial; hydrogen bond O3-H···O16 1.94 Å | 10.2
- 5: O1-C2-O3-H17 0°; O1-C2-C4-C5 -37°; C2 on C4 axial; O16 on C4 equatorial; C10 on C9 axial; C14 on C9 equatorial | 12.4

**O=C(O)[C@]12COCC[C@@]13C[C@H](Cl)C[C@@H]3CO2**

- 1: O1-C2-O3-H17 -1°; O1-C2-C4-C5 140°; C2 on C4 axial; O16 on C4 equatorial; C10 on C9 axial; C14 on C9 equatorial | 0.0
- 2: O1-C2-O3-H17 2°; O1-C2-C4-C5 153° | 1.7
- 3: O1-C2-O3-H17 -2°; O1-C2-C4-C5 -22° | 9.0
- 4: O1-C2-O3-H17 0°; O1-C2-C4-C5 -43°; C2 on C4 axial; O16 on C4 equatorial; C10 on C9 axial; C14 on C9 equatorial | 15.8
- 5: O1-C2-O3-H17 -169°; O1-C2-C4-C5 -168°; hydrogen bond O3-H···O6 1.68 Å | 17.5

**O=[N+]([O-])[C@H]1CCC[C@H](OS(=O)(=O)O)C1**

- 1: O1-N2-C4-C5 -83°; C7-C8-O9-S10 165°; C8-O9-S10-O11 -160°; O9-S10-O13-H23 94°; N2 on C4 equatorial; O9 on C8 axial | 0.0
- 2: O1-N2-C4-C5 -70°; C7-C8-O9-S10 145°; C8-O9-S10-O11 39°; O9-S10-O13-H23 -85°; N2 on C4 equatorial; O9 on C8 axial | 0.0
- 3: O1-N2-C4-C5 -78°; C7-C8-O9-S10 74°; C8-O9-S10-O11 24°; O9-S10-O13-H23 -92°; N2 on C4 equatorial; O9 on C8 axial | 0.7
- 4: O1-N2-C4-C5 -73°; C7-C8-O9-S10 100°; C8-O9-S10-O11 -175°; O9-S10-O13-H23 -138°; N2 on C4 equatorial; O9 on C8 axial | 3.6
- 5: O1-N2-C4-C5 -71°; C7-C8-O9-S10 96°; C8-O9-S10-O11 -64°; O9-S10-O13-H23 -90°; N2 on C4 equatorial; O9 on C8 axial | 4.8